Isomers (computed, gas phase, 298.15 K)

C10H7NO (±2 kJ/mol):

isomer: relative enthalpy (kJ/mol)
O=Cc1cnc2ccccc2c1: 0
O=Cc1cccc2cccnc12: 2
Cc1ccc2cc(C#N)oc2c1: 44
N#C/C=C/c1cccc(C=O)c1: 78
N#Cc1ccc(CC=C=O)cc1: 101
C#Cc1c[nH]c2cc(O)ccc12: 138
C#Cc1cc2cccc(O)c2[nH]1: 139
C#Cc1cc2ccc(N)cc2o1: 174
C#Cc1ccc(-c2ccco2)[nH]1: 221
C#CCOc1cccc(C#N)c1: 236
N#CC#CCOc1ccccc1: 245
N#C[C@H]1C=C1Oc1ccccc1: 308

C11H20ClN3O2 (±1.1 kJ/mol):

NN[C@H]1OC[C@H]2NC[C@@H](Cl)C[C@]23CCCO[C@H]13: 0
NN[C@H]1OC[C@H]2NC[C@@H](Cl)C[C@@]23CCCO[C@@H]13: 19
NN[C@H]1OC[C@@H]2NC[C@H](Cl)C[C@]23CCCO[C@@H]13: 62
NN[C@H]1OC[C@H]2NC[C@@H](Cl)C[C@@]23CCCO[C@H]13: 65

C7H10N2 (±0.8 kJ/mol):

C/N=C(\C#N)CC1CC1: 0
C/N=C(/C#N)CC1CC1: 15

C13H12FN7O2 (±1.4 kJ/mol):

CNC(=O)c1ccc(/N=C/c2cnnc(NC(C)=O)n2)c(F)n1: 0
CNC(=O)c1ccc(/N=C\c2cnnc(NC(C)=O)n2)c(F)n1: 13

C9H16O (±1.9 kJ/mol):

C1CC[C@H]2CCC[C@H]2OC1: 0
CCC(=O)/C=C/C(C)(C)C: 1
C1COC[C@H]2CCC[C@H]2C1: 9
C1C[C@H]2CCOCC[C@H]2C1: 12
C=COCC(=C)C(C)(C)C: 115

C16H28N4O4 (±1.4 kJ/mol):

CN[C@H]1N[C@H]2[C@@H]3[C@](NC(C)=O)([C@@]2(CO)[C@H]1N(C)C)[C@@]3(OC)C(C)=O: 0
CN[C@H]1N[C@H]2[C@@H]3[C@](NC(C)=O)([C@@]2(CO)[C@H]1N(C)C)[C@]3(OC)C(C)=O: 8
CN[C@H]1N[C@H]2[C@H]3[C@@](NC(C)=O)([C@]2(CO)[C@@H]1N(C)C)[C@@]3(OC)C(C)=O: 126